Vibrations, calculated (gas phase, harmonic):

CC(=O)NC/C=N/O, C4H8N2O2

Frequencies (harmonic, cm-1): 32, 44, 116, 133, 190, 241, 271, 361, 387, 442, 467, 614, 637, 679, 884, 951, 993, 1013, 1035, 1038, 1062, 1190, 1255, 1274, 1288, 1386, 1411, 1449, 1481, 1493, 1510, 1551, 1712, 1746, 3035, 3059, 3059, 3140, 3146, 3148, 3650, 3846
Zero-point energy: 3.497 eV
Entropy at 298.15 K (vibrations below 60 cm^-1 counted as 60): 399.1 J/(mol K)
Rotational constants (GHz): 5.579, 0.887, 0.772

CC(=O)O/C(C)=N/O, C4H7NO3

Frequencies (harmonic, cm-1): 55, 66, 72, 100, 161, 291, 332, 360, 391, 453, 517, 578, 608, 705, 836, 918, 996, 1040, 1053, 1062, 1073, 1256, 1288, 1398, 1411, 1417, 1479, 1480, 1486, 1490, 1739, 1821, 3065, 3070, 3141, 3146, 3165, 3187, 3850
Zero-point energy: 3.134 eV
Entropy at 298.15 K (vibrations below 60 cm^-1 counted as 60): 400.3 J/(mol K)
Rotational constants (GHz): 4.824, 1.196, 1.107

CC(=O)O/C(C)=N\O, C4H7NO3

Frequencies (harmonic, cm-1): 45, 70, 103, 162, 193, 280, 304, 368, 382, 430, 540, 580, 638, 671, 853, 940, 970, 1032, 1064, 1068, 1076, 1231, 1284, 1396, 1410, 1441, 1481, 1484, 1487, 1489, 1735, 1834, 3053, 3069, 3123, 3145, 3169, 3185, 3848
Zero-point energy: 3.139 eV
Entropy at 298.15 K (vibrations below 60 cm^-1 counted as 60): 392.1 J/(mol K)
Rotational constants (GHz): 3.024, 1.698, 1.363

CC(=O)O/C(CC#N)=N/O, C5H6N2O3

Frequencies (harmonic, cm-1): 55, 67, 76, 111, 148, 167, 249, 325, 347, 363, 396, 412, 495, 563, 592, 630, 694, 827, 908, 949, 983, 1020, 1038, 1073, 1233, 1237, 1290, 1331, 1409, 1416, 1452, 1480, 1486, 1735, 1831, 2308, 3066, 3078, 3125, 3146, 3188, 3846
Zero-point energy: 3.109 eV
Entropy at 298.15 K (vibrations below 60 cm^-1 counted as 60): 427.1 J/(mol K)
Rotational constants (GHz): 1.860, 1.108, 0.809